Bond lengths and angles, computed (gas phase, atoms numbered as in the SMILES, hydrogens last)

C[Si](C)(C)N(N)[C@H]1OCC[C@@H]2CSCC[C@@H]21

{"bond": "C1-Si2", "length_angstrom": 1.867}
{"bond": "Si2-C3", "length_angstrom": 1.869}
{"bond": "Si2-C4", "length_angstrom": 1.860}
{"bond": "Si2-N5", "length_angstrom": 1.744}
{"bond": "N5-N6", "length_angstrom": 1.430}
{"bond": "N5-C7", "length_angstrom": 1.442}
{"bond": "C7-O8", "length_angstrom": 1.434}
{"bond": "O8-C9", "length_angstrom": 1.418}
{"bond": "C9-C10", "length_angstrom": 1.515}
{"bond": "C10-C11", "length_angstrom": 1.523}
{"bond": "C11-C12", "length_angstrom": 1.525}
{"bond": "C12-S13", "length_angstrom": 1.805}
{"bond": "S13-C14", "length_angstrom": 1.804}
{"bond": "C14-C15", "length_angstrom": 1.520}
{"bond": "C15-C16", "length_angstrom": 1.534}
{"bond": "C16-C7", "length_angstrom": 1.536}
{"bond": "C16-C11", "length_angstrom": 1.540}
{"bond": "C1-H17", "length_angstrom": 1.091}
{"bond": "C1-H18", "length_angstrom": 1.092}
{"bond": "C1-H19", "length_angstrom": 1.091}
{"bond": "C3-H20", "length_angstrom": 1.092}
{"bond": "C3-H21", "length_angstrom": 1.091}
{"bond": "C3-H22", "length_angstrom": 1.092}
{"bond": "C4-H23", "length_angstrom": 1.090}
{"bond": "C4-H24", "length_angstrom": 1.091}
{"bond": "C4-H25", "length_angstrom": 1.091}
{"bond": "N6-H26", "length_angstrom": 1.012}
{"bond": "N6-H27", "length_angstrom": 1.016}
{"bond": "C7-H28", "length_angstrom": 1.091}
{"bond": "C9-H29", "length_angstrom": 1.089}
{"bond": "C9-H30", "length_angstrom": 1.098}
{"bond": "C10-H31", "length_angstrom": 1.093}
{"bond": "C10-H32", "length_angstrom": 1.091}
{"bond": "C11-H33", "length_angstrom": 1.091}
{"bond": "C12-H34", "length_angstrom": 1.093}
{"bond": "C12-H35", "length_angstrom": 1.091}
{"bond": "C14-H36", "length_angstrom": 1.089}
{"bond": "C14-H37", "length_angstrom": 1.093}
{"bond": "C15-H38", "length_angstrom": 1.092}
{"bond": "C15-H39", "length_angstrom": 1.094}
{"bond": "C16-H40", "length_angstrom": 1.094}

{"angle": "C1-Si2-C3", "value_degrees": 108.6}
{"angle": "C1-Si2-C4", "value_degrees": 111.1}
{"angle": "C1-Si2-N5", "value_degrees": 107.4}
{"angle": "C3-Si2-C4", "value_degrees": 110.2}
{"angle": "C3-Si2-N5", "value_degrees": 111.3}
{"angle": "C4-Si2-N5", "value_degrees": 108.3}
{"angle": "Si2-N5-N6", "value_degrees": 117.3}
{"angle": "Si2-N5-C7", "value_degrees": 120.3}
{"angle": "N6-N5-C7", "value_degrees": 116.8}
{"angle": "N5-C7-O8", "value_degrees": 113.5}
{"angle": "N5-C7-C16", "value_degrees": 115.2}
{"angle": "O8-C7-C16", "value_degrees": 111.4}
{"angle": "C7-O8-C9", "value_degrees": 114.0}
{"angle": "O8-C9-C10", "value_degrees": 110.8}

CC(=O)CNC(=O)[C@H](N)[N+](=O)[O-]

{"bond": "C1-C2", "length_angstrom": 1.501}
{"bond": "C2=O3", "length_angstrom": 1.211}
{"bond": "C2-C4", "length_angstrom": 1.514}
{"bond": "C4-N5", "length_angstrom": 1.435}
{"bond": "N5-C6", "length_angstrom": 1.342}
{"bond": "C6=O7", "length_angstrom": 1.215}
{"bond": "C6-C8", "length_angstrom": 1.536}
{"bond": "C8-N9", "length_angstrom": 1.419}
{"bond": "C8-N10", "length_angstrom": 1.526}
{"bond": "N10=O11", "length_angstrom": 1.215}
{"bond": "N10-O12", "length_angstrom": 1.221}
{"bond": "C1-H13", "length_angstrom": 1.085}
{"bond": "C1-H14", "length_angstrom": 1.090}
{"bond": "C1-H15", "length_angstrom": 1.090}
{"bond": "C4-H16", "length_angstrom": 1.094}
{"bond": "C4-H17", "length_angstrom": 1.093}
{"bond": "N5-H18", "length_angstrom": 1.009}
{"bond": "C8-H19", "length_angstrom": 1.086}
{"bond": "N9-H20", "length_angstrom": 1.012}
{"bond": "N9-H21", "length_angstrom": 1.009}

{"angle": "C1-C2-O3", "value_degrees": 123.0}
{"angle": "C1-C2-C4", "value_degrees": 116.1}
{"angle": "O3-C2-C4", "value_degrees": 120.9}
{"angle": "C2-C4-N5", "value_degrees": 109.9}
{"angle": "C4-N5-C6", "value_degrees": 120.6}
{"angle": "N5-C6-O7", "value_degrees": 124.6}
{"angle": "N5-C6-C8", "value_degrees": 113.9}
{"angle": "O7-C6-C8", "value_degrees": 121.4}
{"angle": "C6-C8-N9", "value_degrees": 113.0}
{"angle": "C6-C8-N10", "value_degrees": 105.3}
{"angle": "N9-C8-N10", "value_degrees": 113.1}
{"angle": "C8-N10-O11", "value_degrees": 117.7}
{"angle": "C8-N10-O12", "value_degrees": 116.1}
{"angle": "O11-N10-O12", "value_degrees": 126.3}